Calculated forces (±0.009 eV/Å), one bond to hydrogen stretched or pressed. Atoms in the order of the SMILES, hydrogens last

molecule                      bond    relaxed length (Å)  length (Å)  force on H, away from its neighbour (eV/Å)  energy above the relaxed shape (eV)
C#C/C=C/[C@H]1C[C@H]1OC(C)=O  C5–H15  1.08                1.30        -4.11                                       0.55
CP(C)[C@H]1CCC=C1c1ccc(F)cc1  C1–H17  1.09                1.00        3.75                                        0.15